**Bond dissociation enthalpy by substituent (computed, isolated molecules, 298.15 K, machine-learned potential, ±0.5 kcal/mol)**

substituent: molecule | product | bond dissociation enthalpy (kcal/mol)
methoxycarbonyl: COC(=O)CC(CO)c1cccs1 | COC(=O)CC(C[O])c1cccs1 + [H] | 105.3
H: CC(CO)c1cccs1 | CC(C[O])c1cccs1 + [H] | 105.3
mercapto: OCC(CS)c1cccs1 | [O]CC(CS)c1cccs1 + [H] | 105.5
hydroxy: OCC(CO)c1cccs1 | [O]CC(CO)c1cccs1 + [H] | 105.5
4-methylphenyl: Cc1ccc(CC(CO)c2cccs2)cc1 | Cc1ccc(CC(C[O])c2cccs2)cc1 + [H] | 105.5
propynyl: CC#CCC(CO)c1cccs1 | CC#CCC(C[O])c1cccs1 + [H] | 105.6
vinyl: C=CCC(CO)c1cccs1 | C=CCC(C[O])c1cccs1 + [H] | 105.7
acetamido: CC(=O)NCC(CO)c1cccs1 | CC(=O)NCC(C[O])c1cccs1 + [H] | 109.2

2-thienyl: ClCCC(Cl)c1cccs1 | ClCC[C](Cl)c1cccs1 + [H] | 83.8
trimethylsilyl: C[Si](C)(C)C(Cl)CCCl | C[Si](C)(C)[C](Cl)CCCl + [H] | 92.0
hydroxy: OC(Cl)CCCl | O[C](Cl)CCCl + [H] | 95.5
cyclopropyl: ClCCC(Cl)C1CC1 | ClCC[C](Cl)C1CC1 + [H] | 95.5
methoxymethyl: COCC(Cl)CCCl | COC[C](Cl)CCCl + [H] | 97.5
hydroxymethyl: OCC(Cl)CCCl | OC[C](Cl)CCCl + [H] | 98.2
H: ClCCCCl | Cl[CH]CCCl + [H] | 98.2